A relaxed molecule, calculated positions (Å). Atoms in no particular order

atom x y z
H1 0.793 3.856 -0.341
C2 0.511 1.080 0.171
C3 1.175 3.477 -2.357
H4 1.499 0.751 -0.159
H5 0.683 1.656 1.086
C6 0.344 -1.027 1.517
S7 -1.519 -3.135 1.501
O8 0.464 -2.700 3.112
H9 1.748 4.381 -2.503
H10 0.189 -3.618 3.201
C11 -0.155 1.942 -0.892
C12 0.641 3.177 -1.173
H13 -1.781 -2.299 -0.738
H14 -0.283 1.364 -1.807
C15 -0.301 -0.145 0.546
H16 -0.321 -3.316 -0.566
C17 -1.366 -3.196 -0.293
C18 -0.147 -2.180 2.018
O19 -1.412 -0.331 0.078
H20 1.045 2.825 -3.210
H21 -1.923 -4.079 -0.596
H22 1.277 -0.689 1.951
H23 -1.156 2.206 -0.547

Bonds of each atom but hydrogen, with their lengths:
C2: H4 1.092, H5 1.095, C11 1.522, C15 1.517
C3: H9 1.080, C12 1.333, H20 1.081
C6: C15 1.462, C18 1.350, H22 1.083
S7: C17 1.802, C18 1.750
O8: H10 0.962, C18 1.357
C11: C2 1.522, C12 1.496, H14 1.090, H23 1.091
C12: H1 1.085, C3 1.333, C11 1.496
C15: C2 1.517, C6 1.462, O19 1.220
C17: S7 1.802, H13 1.084, H16 1.087, H21 1.087
C18: C6 1.350, S7 1.750, O8 1.357
O19: C15 1.220

Double bonds: C3=C12, C6=C18, C15=O19

SMILES: C=CCCC(=O)/C=C(/O)SC

Atoms in the order of the SMILES: C3, C12, C11, C2, C15, O19, C6, C18, O8, S7, C17